Calculated forces (hartree/bohr, ±0.00018) and positions (bohr), distorted molecules. Atoms in the order of the SMILES, hydrogens last

O=C1N[C@H](C2CC2)[C@@H]1OC(F)(F)F

Energy above the relaxed shape: 0.1930 hartree

| atom | Fx (hartree/bohr) | Fy (hartree/bohr) | Fz (hartree/bohr) | x (bohr) | y (bohr) | z (bohr) |
| --- | --- | --- | --- | --- | --- | --- |
| O1 | -0.0609 | -0.2977 | -0.3061 | 0.953 | -3.500 | -5.231 |
| C2 | 0.1080 | 0.2617 | 0.2947 | 1.141 | -2.100 | -3.859 |
| N3 | 0.0464 | -0.0376 | -0.0051 | 3.110 | -1.745 | -2.034 |
| C4 | -0.0487 | -0.0916 | -0.0030 | 1.772 | 0.220 | -0.528 |
| C5 | 0.1412 | 0.2462 | 0.0112 | 0.806 | -0.955 | 1.997 |
| C6 | 0.0252 | -0.1740 | -0.0093 | 0.089 | 1.379 | 4.115 |
| C7 | -0.1684 | -0.0753 | 0.0109 | 2.657 | -0.302 | 4.257 |
| C8 | -0.0579 | 0.0631 | 0.0114 | -0.132 | 0.134 | -2.851 |
| O9 | 0.0065 | -0.0154 | 0.0197 | -2.741 | -0.568 | -2.368 |
| C10 | 0.0619 | 0.1167 | -0.0108 | -4.410 | 1.221 | -2.137 |
| F11 | 0.0092 | -0.0430 | -0.0284 | -3.699 | 3.383 | -0.436 |
| F12 | 0.0048 | -0.0235 | 0.0137 | -4.830 | 2.577 | -4.335 |
| F13 | -0.0805 | -0.0453 | 0.0232 | -6.408 | 0.560 | -1.194 |
| H14 | -0.0507 | 0.0493 | -0.0030 | 4.694 | -3.113 | -1.685 |
| H15 | 0.0229 | 0.0421 | 0.0060 | 2.745 | 1.868 | -0.247 |
| H16 | -0.1008 | -0.1430 | 0.0052 | -0.235 | -2.345 | 2.069 |
| H17 | 0.0026 | 0.0130 | 0.0117 | -1.614 | 0.743 | 5.017 |
| H18 | 0.0102 | 0.1047 | -0.0338 | 0.613 | 3.040 | 3.580 |
| H19 | 0.0230 | 0.0206 | -0.0026 | 2.351 | -1.897 | 5.593 |
| H20 | 0.0784 | 0.0400 | -0.0108 | 4.176 | 0.750 | 4.123 |
| H21 | 0.0278 | -0.0109 | 0.0050 | -0.493 | 1.847 | -4.031 |

Bond to hydrogen, length, relaxed length, force on H away from its neighbour:
N3–H14 2.122 1.900 -0.0701
C4–H15 1.934 2.062 0.0483
C5–H16 1.738 2.045 0.1749
C6–H17 2.029 2.039 -0.0011
C6–H18 1.822 2.040 0.1083
C7–H19 2.103 2.038 -0.0206
C7–H20 1.853 2.041 0.0878
C8–H21 2.111 2.056 -0.0164

C#CCC[C@H](N=O)c1ccc(C(F)(F)F)cc1

Energy above the relaxed shape: 0.1828 hartree

| atom | Fx (hartree/bohr) | Fy (hartree/bohr) | Fz (hartree/bohr) | x (bohr) | y (bohr) | z (bohr) |
| --- | --- | --- | --- | --- | --- | --- |
| C1 | 0.0293 | 0.0516 | -0.1020 | 4.460 | 5.400 | -2.805 |
| C2 | -0.0292 | -0.0108 | 0.0994 | 4.195 | 4.174 | -0.954 |
| C3 | 0.2292 | -0.0933 | -0.1145 | 3.298 | 3.330 | 1.817 |
| C4 | -0.1641 | -0.0047 | 0.0904 | 0.987 | 3.974 | 2.454 |
| C5 | -0.0104 | -0.0074 | 0.1074 | -1.176 | 3.155 | 0.597 |
| N6 | -0.0104 | 0.0177 | 0.0006 | -3.593 | 3.951 | 1.869 |
| O7 | 0.0152 | -0.0218 | 0.0037 | -4.469 | 5.953 | 1.118 |
| C8 | 0.0186 | 0.0884 | -0.0006 | -1.333 | 0.424 | 0.183 |
| C9 | -0.0147 | -0.0473 | 0.0208 | -1.846 | -1.119 | 2.109 |
| C10 | -0.0017 | -0.1578 | 0.0028 | -1.859 | -3.555 | 1.503 |
| C11 | -0.0448 | 0.0415 | 0.1082 | -1.109 | -4.822 | -1.073 |
| C12 | -0.0245 | 0.0749 | -0.1045 | -1.376 | -7.678 | -1.337 |
| F13 | -0.0029 | -0.0380 | 0.0229 | -0.431 | -8.844 | 0.501 |
| F14 | -0.0354 | -0.0125 | 0.0472 | 0.037 | -8.169 | -3.632 |
| F15 | 0.0766 | -0.0036 | 0.0224 | -4.073 | -8.204 | -1.904 |
| C16 | 0.0179 | 0.0138 | -0.0628 | -0.574 | -2.977 | -2.700 |
| C17 | 0.0247 | -0.0438 | -0.0954 | -0.644 | -0.317 | -2.074 |
| H18 | -0.0168 | -0.0268 | 0.0484 | 5.028 | 6.397 | -4.675 |
| H19 | -0.0196 | 0.0211 | 0.0227 | 3.654 | 1.222 | 1.309 |
| H20 | -0.0344 | 0.0089 | -0.0151 | 5.024 | 3.599 | 3.119 |
| H21 | 0.0044 | 0.0154 | -0.0204 | 0.529 | 2.865 | 4.278 |
| H22 | -0.0113 | 0.0207 | -0.0073 | 0.886 | 5.874 | 3.118 |
| H23 | 0.0092 | 0.0568 | -0.0997 | -0.956 | 4.223 | -0.869 |
| H24 | -0.0048 | 0.0170 | 0.0178 | -2.365 | -0.684 | 3.973 |
| H25 | 0.0140 | 0.0506 | -0.0379 | -2.406 | -5.200 | 3.066 |
| H26 | -0.0020 | 0.0081 | 0.0143 | -0.070 | -3.523 | -4.664 |
| H27 | -0.0122 | -0.0187 | 0.0315 | -0.057 | 1.014 | -3.677 |

Bond to hydrogen, length, relaxed length, force on H away from its neighbour:
C1–H18 2.194 2.006 -0.0578
C3–H19 2.197 2.062 -0.0287
C3–H20 2.179 2.060 -0.0352
C4–H21 2.183 2.062 -0.0258
C4–H22 2.015 2.061 0.0177
C5–H23 1.827 2.060 0.1143
C9–H24 1.983 2.042 0.0217
C10–H25 2.334 2.039 -0.0643
C16–H26 2.100 2.040 -0.0160
C17–H27 2.165 2.045 -0.0381

C[S@](=O)[C@H]1CC[C@H](C(N)=O)C1=O

Energy above the relaxed shape: 0.0927 hartree

| atom | Fx (hartree/bohr) | Fy (hartree/bohr) | Fz (hartree/bohr) | x (bohr) | y (bohr) | z (bohr) |
| --- | --- | --- | --- | --- | --- | --- |
| C1 | -0.0317 | 0.0203 | -0.0617 | -2.603 | 5.518 | 0.257 |
| S2 | -0.0252 | 0.0181 | 0.0082 | -3.587 | 2.459 | -1.027 |
| O3 | 0.0326 | 0.0004 | -0.0083 | -6.239 | 2.037 | -0.040 |
| C4 | -0.0508 | 0.0643 | 0.0635 | -1.372 | 0.585 | 0.974 |
| C5 | -0.0708 | -0.0612 | 0.0639 | -2.130 | -1.997 | 0.798 |
| C6 | -0.0049 | -0.0636 | -0.0942 | -0.829 | -3.003 | -1.381 |
| C7 | 0.0044 | -0.0107 | 0.0209 | 1.672 | -1.667 | -1.536 |
| C8 | 0.0015 | 0.2305 | -0.1112 | 3.811 | -3.247 | 0.078 |
| N9 | 0.0705 | -0.0062 | 0.0453 | 5.923 | -1.882 | 0.107 |
| O10 | -0.0379 | -0.2276 | 0.0846 | 3.450 | -5.184 | 0.712 |
| C11 | 0.1398 | 0.0972 | -0.0320 | 1.019 | 0.665 | -0.122 |
| O12 | -0.0603 | -0.0695 | 0.0019 | 2.585 | 2.599 | -0.054 |
| H13 | 0.0222 | -0.0312 | 0.0212 | -3.714 | 7.045 | -0.914 |
| H14 | 0.0119 | -0.0004 | 0.0017 | -0.614 | 5.786 | 0.029 |
| H15 | -0.0071 | 0.0000 | 0.0337 | -3.281 | 5.583 | 2.104 |
| H16 | 0.0030 | -0.0133 | -0.0291 | -1.506 | 1.513 | 2.932 |
| H17 | 0.0349 | 0.0051 | -0.0033 | -4.306 | -2.254 | 0.809 |
| H18 | -0.0042 | 0.0106 | -0.0211 | -1.518 | -3.034 | 2.584 |
| H19 | 0.0097 | -0.0164 | 0.0436 | -1.800 | -2.443 | -3.339 |
| H20 | -0.0021 | 0.0432 | -0.0047 | -0.658 | -5.212 | -1.315 |
| H21 | 0.0024 | -0.0034 | 0.0091 | 2.348 | -1.237 | -3.449 |
| H22 | -0.0360 | 0.0294 | -0.0394 | 7.352 | -2.669 | 1.394 |
| H23 | -0.0019 | -0.0154 | 0.0074 | 5.890 | 0.018 | -0.284 |

Bond to hydrogen, length, relaxed length, force on H away from its neighbour:
C1–H13 2.222 2.054 -0.0437
C1–H14 2.020 2.057 0.0115
C1–H15 1.969 2.056 0.0341
C4–H16 2.171 2.058 -0.0321
C5–H17 2.191 2.055 -0.0353
C5–H18 2.154 2.062 -0.0238
C6–H19 2.256 2.061 -0.0461
C6–H20 2.217 2.052 -0.0434
C7–H21 2.074 2.060 -0.0083
N9–H22 2.078 1.897 -0.0603
N9–H23 1.940 1.902 -0.0165